## Calculated electron affinities of radicals (isolated molecules, 298.15 K, ±2 kJ/mol)

{"radical": "[CH2]C(=O)OCC#CCC=C", "anion": "C=CCC#CCOC([CH2-])=O", "electron_affinity_kj_per_mol": 180.1}
{"radical": "CCC1CC(Cc2ccccc2)CCC1[S]", "anion": "CCC1CC(Cc2ccccc2)CCC1[S-]", "electron_affinity_kj_per_mol": 219.4}
{"radical": "C=C(C)N1C(=O)[CH]C(=O)NC1=O", "anion": "C=C(C)n1c(=O)[cH-]c(=O)[nH]c1=O", "electron_affinity_kj_per_mol": 330.4}
{"radical": "C=C(C)N1C(=O)CC(=O)[N]C1=O", "anion": "C=C(C)N1C(=O)CC(=O)[N-]C1=O", "electron_affinity_kj_per_mol": 410.7}